Conformers of CP(C)COC(=O)/C=C\c1ccccc1 (computed, gas phase, atoms numbered as in the SMILES, hydrogens last, from a machine-learned potential, ±0.4 kJ/mol)

conformer: shape, ΔE (kJ/mol)
1: C1-P2-C4-O5 51°; P2-C4-O5-C6 174°; C4-O5-C6-O7 -4°; O5-C6-C8-C9 -47°; C8-C9-C10-C11 140°, 0.0
2: C1-P2-C4-O5 -52°; P2-C4-O5-C6 -100°; C4-O5-C6-O7 -3°; O5-C6-C8-C9 -168°; C8-C9-C10-C11 -146°, 1.9
3: C1-P2-C4-O5 -59°; P2-C4-O5-C6 176°; C4-O5-C6-O7 -6°; O5-C6-C8-C9 1°; C8-C9-C10-C11 -122°, 4.5